## Computed vibrations (isolated molecules, harmonic)

### CS(=O)(=O)c1ncc2c(n1)[C@@](N)(/C=N\O)CC2, C9H12N4O3S

Frequencies (harmonic, cm-1): 22, 56, 68, 85, 119, 127, 178, 207, 213, 219, 257, 269, 295, 319, 327, 353, 370, 385, 424, 456, 481, 503, 524, 541, 586, 603, 675, 696, 730, 779, 792, 823, 827, 887, 897, 913, 916, 960, 977, 978, 983, 1005, 1025, 1117, 1123, 1150, 1177, 1210, 1222, 1236, 1278, 1286, 1315, 1324, 1345, 1354, 1357, 1380, 1383, 1389, 1453, 1458, 1464, 1482, 1494, 1608, 1633, 1656, 1704, 3062, 3065, 3070, 3113, 3151, 3175, 3179, 3183, 3197, 3486, 3574, 3843
Zero-point energy: 583 kJ/mol
Entropy at 298.15 K (vibrations below 60 cm^-1 counted as 60): 528.5 J/(mol K)
Rotational constants (GHz): 0.869, 0.257, 0.218

### C[C@@H](S)[C@@H]1NC[C@@H](S(=O)(=O)c2ccco2)CCS1, C11H17NO3S3

Frequencies (harmonic, cm-1): 22, 35, 51, 69, 78, 97, 133, 160, 164, 187, 208, 220, 237, 255, 278, 296, 327, 335, 340, 343, 390, 404, 417, 446, 476, 561, 581, 605, 607, 637, 670, 681, 708, 749, 770, 801, 847, 854, 855, 883, 898, 903, 924, 941, 955, 993, 1025, 1042, 1056, 1087, 1093, 1122, 1132, 1141, 1152, 1172, 1182, 1209, 1222, 1228, 1247, 1255, 1273, 1293, 1302, 1323, 1341, 1355, 1361, 1384, 1391, 1411, 1414, 1416, 1468, 1489, 1496, 1503, 1503, 1508, 1515, 1602, 2688, 3012, 3037, 3041, 3045, 3053, 3062, 3086, 3094, 3106, 3113, 3122, 3140, 3266, 3279, 3292, 3527
Zero-point energy: 730 kJ/mol
Entropy at 298.15 K (vibrations below 60 cm^-1 counted as 60): 580.8 J/(mol K)
Rotational constants (GHz): 0.621, 0.174, 0.168

### C[C@@H](S)[C@H]1NC[C@H](S(=O)(=O)c2ccco2)CCS1, C11H17NO3S3

Frequencies (harmonic, cm-1): 24, 34, 54, 61, 90, 99, 140, 160, 167, 193, 214, 240, 245, 249, 269, 296, 311, 336, 341, 348, 401, 418, 439, 466, 492, 538, 570, 581, 606, 611, 668, 674, 702, 736, 771, 800, 847, 855, 880, 884, 898, 903, 925, 942, 951, 1021, 1026, 1042, 1060, 1081, 1093, 1118, 1143, 1147, 1154, 1169, 1182, 1208, 1224, 1230, 1255, 1263, 1272, 1292, 1307, 1319, 1329, 1347, 1361, 1384, 1393, 1411, 1413, 1414, 1469, 1489, 1495, 1501, 1506, 1507, 1514, 1600, 2678, 3013, 3034, 3040, 3051, 3053, 3055, 3059, 3101, 3104, 3110, 3112, 3138, 3266, 3278, 3293, 3528
Zero-point energy: 730 kJ/mol
Entropy at 298.15 K (vibrations below 60 cm^-1 counted as 60): 578.8 J/(mol K)
Rotational constants (GHz): 0.626, 0.176, 0.165

### COc1cncc(CO)c1, C7H9NO2

Frequencies (harmonic, cm-1): 44, 98, 132, 197, 224, 277, 304, 316, 397, 454, 471, 542, 574, 642, 719, 740, 886, 914, 948, 965, 1002, 1034, 1062, 1086, 1167, 1183, 1203, 1208, 1224, 1270, 1322, 1356, 1378, 1421, 1463, 1483, 1499, 1507, 1515, 1518, 1629, 1643, 3024, 3032, 3094, 3097, 3164, 3169, 3180, 3211, 3834
Zero-point energy: 406 kJ/mol
Entropy at 298.15 K (vibrations below 60 cm^-1 counted as 60): 399.5 J/(mol K)
Rotational constants (GHz): 1.939, 1.032, 0.698